Computed forces (±0.009 eV/Å), one bond to hydrogen stretched or pressed. Atoms in the order of the SMILES, hydrogens last

molecule           bond     relaxed length (Å)  length (Å)  force on H, away from its neighbour (eV/Å)  energy above the relaxed shape (eV)
OOCS               S4–H8    1.34                1.74        -3.88                                       1.11
CCCC(=S)OCCC(=O)O  O11–H23  0.97                1.26        -5.69                                       1.14